Computed positions (bohr) and forces (hartree/bohr, ±0.00018), distorted molecules. Atoms in the order of the SMILES, hydrogens last

FC[C@@H](Br)c1ccccc1

Energy above the relaxed shape: 0.0348 hartree

18
positions, forces
F 3.428 0.936 4.189 -0.0051 -0.0201 -0.0124
C 3.624 -1.425 2.932 0.0289 0.0344 -0.0150
C 3.074 -1.093 0.092 0.0059 0.0750 0.0137
Br 3.849 -4.081 -1.572 0.0031 -0.0267 -0.0138
C 0.446 -0.004 -0.458 -0.0188 -0.0437 0.0142
C -1.678 -1.548 0.412 0.0041 0.0881 -0.0396
C -4.079 -0.527 -0.074 0.0406 0.0130 -0.0183
C -4.453 1.731 -1.517 0.0105 -0.0376 0.0110
C -2.423 2.996 -2.492 0.0362 -0.0708 0.0626
C 0.051 2.212 -1.830 -0.0195 -0.0310 0.0104
H 2.346 -2.720 3.664 -0.0260 -0.0202 0.0213
H 5.563 -2.066 3.301 -0.0062 0.0000 -0.0066
H 4.379 0.416 -0.625 -0.0042 -0.0178 0.0060
H -1.369 -3.187 1.437 0.0023 -0.0297 0.0153
H -5.608 -1.602 0.473 -0.0358 -0.0166 0.0126
H -6.333 2.196 -2.002 -0.0161 0.0093 -0.0017
H -2.471 4.615 -3.373 -0.0154 0.0822 -0.0526
H 1.641 3.230 -2.462 0.0154 0.0121 -0.0070

O=C(O)/C=C/C=N/CO

Energy above the relaxed shape: 0.1380 hartree

16
positions, forces
O -2.003 -3.015 6.115 0.0342 0.0193 -0.0098
C 0.140 -2.238 5.509 -0.1098 -0.0695 0.0809
O 2.110 -2.497 6.876 0.0702 0.0103 0.0213
C 0.903 -1.304 3.330 0.0497 0.1277 -0.2364
C -0.679 -0.504 1.201 -0.0791 -0.0809 0.1227
C -0.260 0.359 -1.215 0.1537 0.0523 -0.0098
N -1.699 1.183 -2.863 -0.0685 -0.0551 0.0781
C -1.231 2.022 -5.089 0.0534 0.0640 -0.1033
O 1.554 2.675 -5.502 -0.0654 -0.0608 0.1580
H 1.881 -3.275 8.422 -0.0170 -0.0198 0.0373
H 3.048 -0.611 2.917 -0.0517 -0.0265 0.0206
H -2.883 -1.041 1.572 0.0518 0.0151 -0.0064
H 2.056 0.941 -1.441 -0.0551 -0.0228 -0.0018
H -2.342 3.740 -5.332 0.0037 0.0064 -0.0048
H -1.887 0.747 -6.565 0.0042 -0.0062 -0.0006
H 1.954 3.174 -6.983 0.0254 0.0465 -0.1462